# Reaction enthalpies from bond strengths, computed (isolated molecules, 298.15 K, bond dissociation enthalpies in kJ/mol, ±2 kJ/mol)

CC(C)C1CCC1=O + O (water) -> CC(O)C1CCC1=O + C (methane): ΔH 27 kJ/mol
  broken: C-C in CC(C)C1CCC1=O 366, O-H in O (water) 496
  formed: C-O in CC(O)C1CCC1=O 397, C-H in C (methane) 438